## Proton affinities, calculated (isolated molecules, 298.15 K, ±0.03 eV)

### FC(F)(F)c1cncc(S)c1

ion formed: atom, proton affinity (eV)
FC(F)(F)c1c[nH+]cc(S)c1: N, 9.228
FC(F)(F)c1cncc([SH2+])c1: S, 7.617

### CC(=O)Nc1cccc(NC(=O)CC(C)C)c1

CC(=O)Nc1cccc(NC(=[OH+])CC(C)C)c1: O, 9.697
CC(=[OH+])Nc1cccc(NC(=O)CC(C)C)c1: O, 9.644